**Reaction thermochemistry (computed, isolated molecules, 298.15 K, ±2 kJ/mol)**

| reaction | type | ΔH (kJ/mol) |
| --- | --- | --- |
| C=CC(S)OC#N + water (O) ⇌ C=CC(S)OC(N)=O | addition of water to the C≡N bond | -175 |
| C=CCC(C=C)OC#N + hydrogen chloride (Cl) ⇌ C=CCC(CCCl)OC#N | addition of hydrogen chloride to the C=C bond | -67 |
| C=CCOC#N + hydrogen ([H][H]) ⇌ CCCOC#N | hydrogenation of the C=C bond | -134 |
| C=CC(C#N)OC(C)=N + hydrogen ([H][H]) ⇌ CCC(C#N)OC(C)=N | hydrogenation of the C=C bond | -137 |
| C=CC(CN)OC(C)=N + hydrogen chloride (Cl) ⇌ CC(=N)OC(CN)CCCl | addition of hydrogen chloride to the C=C bond | -66 |
| C=CC(CO)OC(C)=N + 1,3-butadiene (C=CC=C) ⇌ CC(=N)OC(CO)C1CC=CCC1 | Diels-Alder reaction with 1,3-butadiene | -170 |
| C=CC(O)OC(C)=N + hydrogen chloride (Cl) ⇌ CC(=N)OC(O)CCCl | addition of hydrogen chloride to the C=C bond | -74 |
| C=CC(OC(C)=N)SC + hydrogen bromide (Br) ⇌ CSC(OC(C)=N)C(C)Br | addition of hydrogen bromide to the C=C bond | -81 |